## Effects of one substituent, calculated (gas phase, 298.15 K, ±2 kJ/mol)

### Bond dissociation enthalpy

substituent,molecule,product,bond dissociation enthalpy (kJ/mol)
methylsulfonyl,CS(=O)(=O)CC(=O)Nc1cccc(S)c1,CS(=O)(=O)CC(=O)Nc1cc[c]c(S)c1 + [H],477
chloro,O=C(CCl)Nc1cccc(S)c1,O=C(CCl)Nc1cc[c]c(S)c1 + [H],477
mercapto,O=C(CS)Nc1cccc(S)c1,O=C(CS)Nc1cc[c]c(S)c1 + [H],477
hydroxymethyl,O=C(CCO)Nc1cccc(S)c1,O=C(CCO)Nc1cc[c]c(S)c1 + [H],477
vinyl,C=CCC(=O)Nc1cccc(S)c1,C=CCC(=O)Nc1cc[c]c(S)c1 + [H],477
methoxycarbonyl,COC(=O)CC(=O)Nc1cccc(S)c1,COC(=O)CC(=O)Nc1cc[c]c(S)c1 + [H],477
methyl,CCC(=O)Nc1cccc(S)c1,CCC(=O)Nc1cc[c]c(S)c1 + [H],477
cyclopropyl,O=C(CC1CC1)Nc1cccc(S)c1,O=C(CC1CC1)Nc1cc[c]c(S)c1 + [H],477

substituent,molecule,product,bond dissociation enthalpy (kJ/mol)
chloro,NCCCCCl,NCC[CH]CCl + [H],409
tert-butyl,CC(C)(C)CCCCN,CC(C)(C)C[CH]CCN + [H],410
dimethylamino,CN(C)CCCCN,CN(C)C[CH]CCN + [H],411
isopropyl,CC(C)CCCCN,CC(C)C[CH]CCN + [H],412
fluoro,NCCCCF,NCC[CH]CF + [H],415
trifluoromethyl,NCCCCC(F)(F)F,NCC[CH]CC(F)(F)F + [H],416
nitro,NCCCC[N+](=O)[O-],NCC[CH]C[N+](=O)[O-] + [H],416
hydroxy,NCCCCO,NCC[CH]CO + [H],417

### Proton affinity

substituent,molecule,product,proton affinity (kJ/mol)
fluoro,CN(C)c1cnc(F)cn1,CN(C)c1c[nH+]c(F)cn1,887
chloro,CN(C)c1cnc(Cl)cn1,CN(C)c1c[nH+]c(Cl)cn1,907
bromo,CN(C)c1cnc(Br)cn1,CN(C)c1c[nH+]c(Br)cn1,911
carbamoyl,CN(C)c1cnc(C(N)=O)cn1,CN(C)c1c[nH+]c(C(N)=O)cn1,932
methylthio,CSc1cnc(N(C)C)cn1,CSc1cnc(N(C)C)c[nH+]1,935
acetyl,CC(=O)c1cnc(N(C)C)cn1,CC(=O)c1cnc(N(C)C)c[nH+]1,939
amino,CN(C)c1cnc(N)cn1,CN(C)c1c[nH+]c(N)cn1,940
hydroxymethyl,CN(C)c1cnc(CO)cn1,CN(C)c1c[nH+]c(CO)cn1,956